Computed conformers of NNc1cc(O)c(CO)c2sccc12 (isolated molecules, atoms numbered as in the SMILES, hydrogens last, ±0.1 kcal/mol)

| conformer | shape | energy above the lowest (kcal/mol) |
| --- | --- | --- |
| 1 | H15-N1-N2-C3 35°; N1-N2-C3-C4 20°; C4-C5-O6-H19 163°; C5-C7-C8-O9 43°; C7-C8-O9-H22 -173°; hydrogen bond O6-H···O9 1.85 Å | 0.00 |
| 2 | H15-N1-N2-C3 92°; N1-N2-C3-C4 15°; C4-C5-O6-H19 -163°; C5-C7-C8-O9 -47°; C7-C8-O9-H22 -60°; hydrogen bond O6-H···O9 1.91 Å | 0.34 |
| 3 | H15-N1-N2-C3 95°; N1-N2-C3-C4 123°; C4-C5-O6-H19 -162°; C5-C7-C8-O9 -46°; C7-C8-O9-H22 -62°; hydrogen bond O6-H···O9 1.91 Å | 1.52 |
| 4 | H15-N1-N2-C3 156°; N1-N2-C3-C4 136°; C4-C5-O6-H19 163°; C5-C7-C8-O9 46°; C7-C8-O9-H22 61°; hydrogen bond O6-H···O9 1.91 Å | 1.56 |
| 5 | H15-N1-N2-C3 -83°; N1-N2-C3-C4 21°; C4-C5-O6-H19 -1°; C5-C7-C8-O9 63°; C7-C8-O9-H22 -60° | 2.39 |